## Tautomeric equilibria, computed (isolated molecules, 298.15 K, ±1.2 to 4 kJ/mol)

| tautomer A | tautomer B | ΔH (A to B) (kJ/mol) | ΔG (A to B) (kJ/mol) |
| --- | --- | --- | --- |
| c1ccc(Cc2cc(C3CO3)[nH]n2)cc1 | c1ccc(Cc2cc(C3CO3)n[nH]2)cc1 | -1 | -2 |
| Cc1snnc1S(=O)(=O)C1CNCNc2oc(C(N)=O)nc21 | Cc1snnc1S(=O)(=O)C1CNCNc2oc(C(=N)O)nc21 | 47 | 48 |
| Cc1snnc1S(=O)(=O)C1CNCNc2oc(C(N)=O)nc21 | Cc1snnc1S(=O)(=O)C1CNCN=c2oc(=C(N)O)nc21 | 99 | 99 |
| CC(=O)C=Cc1ccc(C)cc1 | C=C(O)C=Cc1ccc(C)cc1 | 43 | 46 |
| Oc1ccc2ccccc2c1C(F)(F)F | O=C1C=Cc2ccccc2C1C(F)(F)F | 36 | 34 |
| C=CCN(C)C(=O)CC(=O)O | C=CCN(C)C(O)=CC(=O)O | 26 | 29 |
| C=CCN(C)C(=O)CC(=O)O | C=CCN(C)C(=O)C=C(O)O | 36 | 38 |
| O=C(O)CC(=O)c1ccc(Cl)cc1 | O=C(O)C=C(O)c1ccc(Cl)cc1 | -12 | -9 |
| O=C(O)CC(=O)c1ccc(Cl)cc1 | O=C(C=C(O)O)c1ccc(Cl)cc1 | 15 | 19 |
| COC(=O)c1nc(C=O)c[nH]1 | COC(=O)C1=NC(C=O)C=N1 | 124 | 121 |
| COC(=O)c1nc(C=O)c[nH]1 | COC(=O)C1N=CC(C=O)=N1 | 109 | 107 |
| COC(=O)c1nc(C=O)c[nH]1 | COC(O)=C1N=CC(C=O)=N1 | 97 | 100 |
| COC(=O)c1nc(C=O)c[nH]1 | COC(=O)C1=NC(=CO)C=N1 | 81 | 82 |
| COC(=O)CC#CCC#N | COC(O)=CC#CCC#N | 75 | 76 |
| NC(=O)c1ncc(S)cn1 | NC(=O)C1N=CC(=S)C=N1 | 116 | 117 |
| NC(=O)c1ncc(S)cn1 | N=C(O)C1=NCC(=S)C=N1 | 157 | 161 |
| NC(=O)c1ncc(S)cn1 | N=C(O)c1ncc(S)cn1 | 46 | 49 |
| NC(=O)c1ncc(S)cn1 | NC(O)=C1N=CC(=S)C=N1 | 59 | 65 |
| CNC(=O)NCC=O | CN=C(O)NC=CO | 87 | 90 |
| CNC(=O)NCC=O | CNC(O)=NC=CO | 77 | 80 |
| CNC(=O)NCC=O | CNC(O)=NCC=O | 67 | 71 |
| CNC(=O)NCC=O | CN=C(O)NCC=O | 72 | 73 |
| C#CCC(=O)c1cccc(CC)c1 | C#CC=C(O)c1cccc(CC)c1 | 29 | 31 |
| CC(=O)C1CC1 (acetylcyclopropane) | CC(O)=C1CC1 | 96 | 96 |
| CC(=O)C1CC1 (acetylcyclopropane) | C=C(O)C1CC1 | 64 | 66 |